Distorted molecules: computed positions (bohr) and forces (hartree/bohr, ±0.00018); atoms in the order of the SMILES, hydrogens last

**C=C(CO/C=C\C(C)C)OC**

Energy above the relaxed shape: 0.0458 hartree

27
positions, forces
C 3.318 -1.826 1.872 -0.0001 0.0002 0.0002
C 2.094 -1.060 3.937 -0.0003 0.0002 0.0009
C -0.545 -0.009 3.954 -0.0018 -0.0031 -0.0005
O -1.630 0.161 1.531 0.0020 -0.0097 0.0299
C -0.887 2.215 0.153 0.0113 -0.0262 0.0939
C -1.525 2.084 -2.117 0.0394 0.1496 -0.1363
C -2.757 0.492 -3.861 -0.0275 -0.0514 -0.0089
C -1.109 -0.353 -6.075 0.0024 0.0025 0.0019
C -5.273 1.540 -4.815 0.0008 0.0027 0.0025
O 2.971 -1.101 6.347 0.0001 -0.0002 -0.0002
C 5.419 -2.118 6.691 0.0003 0.0002 -0.0003
H 5.211 -2.573 1.930 0.0002 -0.0002 -0.0001
H 2.373 -1.690 0.073 0.0001 -0.0001 0.0000
H -0.525 1.837 4.885 0.0000 0.0004 0.0004
H -1.756 -1.255 5.059 0.0007 0.0004 0.0006
H 0.116 3.662 1.200 -0.0012 0.0015 -0.0071
H -0.797 4.154 -3.224 -0.0199 -0.0557 0.0293
H -3.139 -1.140 -2.661 -0.0082 -0.0126 -0.0081
H 0.669 -1.154 -5.416 0.0001 0.0000 -0.0002
H -0.672 1.248 -7.301 0.0002 0.0006 0.0007
H -2.080 -1.772 -7.211 -0.0005 0.0007 0.0012
H -4.958 3.199 -5.998 0.0007 0.0007 0.0001
H -6.271 0.135 -5.943 0.0010 -0.0002 0.0003
H -6.483 2.098 -3.245 0.0000 -0.0002 -0.0004
H 5.785 -2.071 8.707 0.0000 0.0002 0.0001
H 6.827 -0.986 5.697 -0.0001 -0.0003 0.0001
H 5.503 -4.063 6.011 0.0000 0.0000 0.0000

**C1=C(Cc2ccccc2)CCC1**

Energy above the relaxed shape: 0.0961 hartree

26
positions, forces
C -2.306 2.760 -3.048 -0.0359 -0.0903 -0.0295
C -0.549 1.108 -2.328 -0.0053 -0.0083 0.0069
C 1.871 1.684 -1.063 0.0271 0.0211 0.0080
C 2.277 0.536 1.554 0.0930 -0.0340 -0.0397
C 4.653 -0.877 2.178 -0.0783 0.0601 -0.0324
C 4.819 -1.849 4.519 -0.0364 0.0222 -0.0169
C 2.834 -1.587 6.218 0.0229 -0.0449 0.0763
C 0.665 -0.350 5.740 0.0383 -0.0061 -0.0229
C 0.630 0.665 3.382 -0.1328 0.0659 -0.0114
C -1.127 -1.615 -2.869 -0.0460 0.0169 -0.0721
C -4.153 -1.647 -3.664 0.0742 0.1203 0.0779
C -4.617 1.176 -4.488 0.0100 0.0428 0.0445
H -2.301 4.627 -2.583 -0.0015 0.0513 0.0037
H 3.396 0.915 -2.292 -0.0056 0.0085 0.0065
H 2.133 3.806 -0.913 -0.0012 -0.0231 -0.0036
H 6.036 -0.766 0.750 0.0207 -0.0117 -0.0093
H 6.392 -2.882 4.667 0.0573 -0.0407 0.0323
H 3.028 -2.492 8.161 0.0008 0.0101 -0.0282
H -0.856 -0.223 6.931 -0.0300 0.0034 0.0298
H -1.238 1.792 2.832 0.0366 -0.0235 0.0120
H -0.714 -2.859 -1.405 0.0093 -0.0222 0.0245
H -0.262 -2.235 -4.718 0.0058 0.0037 0.0234
H -5.148 -1.904 -1.958 -0.0187 -0.0132 0.0126
H -4.369 -2.800 -5.045 -0.0244 -0.0829 -0.0838
H -6.433 1.951 -3.632 0.0187 -0.0124 -0.0150
H -4.601 1.733 -6.496 0.0010 -0.0130 0.0062

**C/N=C(/CS(C)(=O)=O)C(C)C**

Energy above the relaxed shape: 0.1405 hartree

26
positions, forces
C -1.497 3.927 2.837 -0.0980 -0.0041 -0.0793
N -1.612 1.294 2.134 0.0070 -0.0342 -0.0845
C -0.645 0.580 -0.133 -0.0002 -0.0063 0.0723
C -0.868 -2.235 -0.780 -0.1081 0.0395 0.0298
S 0.622 -4.413 1.061 -0.0374 0.0027 0.0732
C -1.559 -4.342 3.817 0.1093 -0.0407 0.0347
O 0.323 -6.837 -0.028 0.0082 -0.0185 -0.0187
O 3.007 -3.414 1.837 0.0080 -0.0040 -0.0032
C 1.044 2.063 -1.854 0.0101 -0.0508 0.0079
C 3.665 0.715 -2.321 -0.0625 0.0395 -0.0843
C -0.385 2.929 -4.053 0.0770 0.0196 -0.0701
H -2.635 4.248 4.439 -0.0290 0.0031 0.0111
H -1.990 5.278 1.198 0.0136 -0.0179 0.0301
H 0.137 4.056 3.572 0.1324 0.0306 0.0418
H -0.542 -2.803 -2.597 0.0132 -0.0036 -0.0534
H -3.219 -2.488 -0.533 0.0651 -0.0065 -0.0049
H -0.298 -5.728 5.317 -0.0375 0.0394 -0.0397
H -3.263 -5.256 3.476 -0.0305 -0.0079 -0.0104
H -1.467 -2.438 4.503 -0.0113 0.0065 0.0037
H 1.600 3.504 -0.866 0.0241 0.0926 0.0612
H 4.733 0.382 -0.770 0.0237 -0.0195 0.0489
H 3.028 -0.846 -3.487 0.0218 -0.0143 0.0016
H 4.710 2.073 -3.571 -0.0070 -0.0141 0.0083
H -2.150 3.613 -3.636 -0.0372 0.0302 0.0097
H -0.691 1.248 -5.016 -0.0126 -0.0311 -0.0339
H 0.937 4.211 -5.580 -0.0422 -0.0300 0.0477

**C=CCc1cccc(/C=C\CCl)c1**

Energy above the relaxed shape: 0.2910 hartree

26
positions, forces
C 5.995 2.223 -0.178 -0.0728 0.0041 -0.0509
C 3.716 3.354 -0.563 0.0113 0.0861 0.0462
C 1.911 3.653 -2.781 0.0436 -0.2700 0.1004
C -0.511 2.095 -1.954 -0.0642 0.2063 -0.0321
C -2.937 3.674 -1.691 0.1050 -0.1783 0.0112
C -4.905 2.348 -0.773 -0.1081 0.2246 -0.0511
C -5.003 0.217 0.021 0.0478 -0.3303 0.0841
C -2.527 -1.614 -0.090 -0.0983 0.0822 -0.0005
C -2.728 -4.220 0.791 0.0705 0.0228 0.0164
C -0.861 -5.484 2.127 -0.0700 0.1061 -0.0832
C 1.297 -4.335 2.934 0.1101 0.1040 0.0909
Cl 4.344 -5.114 1.274 -0.0188 0.0052 -0.0030
C -0.702 -0.169 -1.184 0.1194 -0.1900 0.0489
H 6.948 2.686 1.468 0.0229 -0.0033 0.0237
H 6.414 0.911 -1.663 0.0220 -0.0103 0.0034
H 3.298 4.944 0.873 0.0034 -0.0295 -0.0126
H 1.474 5.215 -3.355 -0.0380 0.1758 -0.0662
H 2.850 2.233 -3.907 -0.0019 0.0112 -0.0368
H -2.912 5.394 -2.084 -0.0027 0.1491 -0.0372
H -6.944 3.294 -0.643 0.0453 -0.0060 -0.0057
H -6.562 -1.065 0.690 0.0050 0.0332 -0.0063
H -4.444 -4.973 0.286 -0.0365 -0.0279 -0.0031
H -1.192 -7.153 2.655 -0.0266 -0.1356 0.0383
H 2.116 -4.873 5.009 -0.0333 0.0091 -0.0483
H 1.097 -1.882 3.049 0.0100 -0.0765 -0.0097
H 1.321 -1.442 -1.036 -0.0453 0.0383 -0.0171

**CC(=O)N/C=C\C=C\[Si](C)(C)C**

Energy above the relaxed shape: 0.0193 hartree

29
positions, forces
C -5.065 -7.549 -2.589 0.0003 0.0000 -0.0002
C -3.646 -5.955 -4.475 -0.0003 -0.0007 0.0004
O -3.606 -6.435 -6.716 0.0000 0.0000 -0.0006
N -2.353 -3.943 -3.462 0.0001 0.0003 0.0007
C -0.891 -2.335 -4.934 0.0002 0.0002 -0.0006
C 0.433 -0.351 -4.058 0.0001 -0.0001 -0.0004
C 0.578 0.454 -1.445 -0.0002 0.0003 0.0003
C 1.903 2.472 -0.630 -0.0003 -0.0003 0.0000
Si 2.101 3.506 2.723 0.0027 -0.0031 -0.0016
C 0.221 1.287 4.728 0.0236 -0.0610 -0.0047
C 5.480 3.492 3.750 -0.0006 0.0001 0.0004
C 0.815 6.781 3.016 -0.0007 -0.0002 0.0010
H -6.848 -8.119 -3.429 0.0000 -0.0001 0.0001
H -3.965 -9.247 -2.209 -0.0002 0.0002 0.0000
H -5.415 -6.575 -0.813 0.0001 0.0002 0.0002
H -2.475 -3.647 -1.593 0.0000 -0.0001 -0.0002
H -0.916 -2.835 -6.912 0.0001 0.0001 0.0004
H 1.484 0.739 -5.430 0.0000 0.0001 -0.0001
H -0.453 -0.649 -0.053 0.0001 0.0000 0.0001
H 2.916 3.538 -2.070 0.0001 0.0002 -0.0001
H -1.766 1.278 4.179 0.0004 -0.0038 -0.0003
H 0.316 1.850 6.709 0.0013 -0.0037 0.0003
H 1.079 -1.027 4.565 -0.0268 0.0713 0.0054
H 5.665 4.184 5.685 0.0001 -0.0001 -0.0002
H 6.271 1.591 3.672 -0.0001 0.0001 -0.0001
H 6.625 4.703 2.537 0.0001 0.0001 0.0000
H 1.826 8.083 1.778 0.0002 -0.0002 0.0000
H 1.003 7.476 4.948 -0.0001 0.0001 -0.0001
H -1.179 6.848 2.504 -0.0001 0.0001 -0.0001

**Nc1ccc(CC(=O)OC(=O)CC2CC2)cc1**

Energy above the relaxed shape: 0.0955 hartree

32
positions, forces
N 2.269 1.123 -7.101 -0.0005 0.0005 0.0011
C 2.184 1.973 -4.607 0.0000 -0.0003 -0.0012
C 4.316 1.805 -3.058 0.0003 0.0001 0.0011
C 4.193 2.540 -0.545 0.0011 -0.0004 -0.0004
C 1.954 3.454 0.505 0.0007 -0.0029 -0.0010
C 1.835 4.172 3.257 0.0090 0.0007 0.0133
C 2.428 2.002 5.025 0.0797 -0.0129 0.1183
O 4.095 2.191 7.421 -0.1066 -0.0133 -0.1548
O 1.575 -0.367 4.271 0.0255 0.0261 0.0235
C -0.788 -0.591 3.227 -0.0131 0.0031 -0.0029
O -2.480 0.828 3.723 0.0036 -0.0022 -0.0005
C -0.892 -2.809 1.463 0.0020 0.0000 0.0004
C -3.521 -3.390 0.584 -0.0002 0.0002 0.0005
C -5.166 -5.059 2.175 -0.0005 0.0001 0.0000
C -4.121 -6.020 -0.290 0.0002 -0.0001 0.0000
C -0.164 3.617 -1.050 0.0002 0.0000 0.0010
C -0.059 2.891 -3.571 -0.0005 0.0004 0.0004
H 4.001 1.158 -7.884 0.0004 -0.0001 -0.0002
H 0.974 1.915 -8.245 -0.0001 -0.0001 -0.0001
H 6.070 1.086 -3.827 -0.0001 0.0002 0.0001
H 5.869 2.384 0.621 -0.0003 0.0000 0.0001
H 3.196 5.643 3.723 -0.0005 0.0008 0.0002
H -0.042 4.867 3.732 -0.0006 0.0000 0.0012
H 0.357 -2.338 -0.118 0.0001 0.0000 0.0000
H -0.039 -4.430 2.412 0.0000 -0.0001 0.0000
H -4.457 -1.860 -0.390 -0.0001 0.0003 -0.0002
H -4.360 -5.801 3.898 0.0001 -0.0001 0.0002
H -7.156 -4.628 2.277 0.0003 -0.0001 -0.0001
H -5.408 -6.240 -1.855 0.0001 0.0001 0.0001
H -2.624 -7.405 -0.211 0.0000 0.0000 0.0001
H -1.930 4.290 -0.271 -0.0004 0.0001 0.0000
H -1.733 3.026 -4.739 0.0001 0.0000 0.0000